Computed bonds broken and formed (isolated molecules, 298.15 K, bond dissociation enthalpies in kcal/mol, ±0.7 kcal/mol):

Cc1cc(N(P(C)C)S(=O)(=O)c2snnc2S(N)(=O)=O)sc1Br + ClCl → CP(C)N(c1cc(CCl)c(Br)s1)S(=O)(=O)c1snnc1S(N)(=O)=O + Cl; broken C-H in Cc1cc(N(P(C)C)S(=O)(=O)c2snnc2S(N)(=O)=O)sc1Br 90.1, Cl-Cl in ClCl 57.8; formed C-Cl in CP(C)N(c1cc(CCl)c(Br)s1)S(=O)(=O)c1snnc1S(N)(=O)=O 70.1, H-Cl in Cl 103.0; ΔH 147.9 - 173.1 = -25.2 kcal/mol

C=CC(C#CC)OCC=COC + O → C=CC(C#CC)OCC=CO + CO; broken C-O in C=CC(C#CC)OCC=COC 100.9, O-H in O 118.6; formed C-O in C=CC(C#CC)OCC=CO 112.7, O-H in CO 104.7; ΔH 219.5 - 217.4 = 2.1 kcal/mol